Tautomeric equilibria (computed, isolated molecules, 298.15 K, from a machine-learned potential, ±0.02 eV):

{"tautomer_a": "CN(C)COC(O)=CF", "tautomer_b": "CN(C)COC(=O)CF", "delta_h_a_to_b_ev": -1.150, "delta_g_a_to_b_ev": -1.171}
{"tautomer_a": "CC1CC(=CO)C(=O)O1", "tautomer_b": "CC1CC(C=O)C(=O)O1", "delta_h_a_to_b_ev": 0.033, "delta_g_a_to_b_ev": 0.002}
{"tautomer_a": "CC1CC(C=O)=C(O)O1", "tautomer_b": "CC1CC(C=O)C(=O)O1", "delta_h_a_to_b_ev": -0.340, "delta_g_a_to_b_ev": -0.373}
{"tautomer_a": "C=C(O)CC1NC(O)=C1C1CO1", "tautomer_b": "CC(=O)CC1NC(=O)C1C1CO1", "delta_h_a_to_b_ev": -1.664, "delta_g_a_to_b_ev": -1.722}
{"tautomer_a": "CC(O)=CC1N=C(O)C1C1CO1", "tautomer_b": "CC(=O)CC1NC(=O)C1C1CO1", "delta_h_a_to_b_ev": -1.054, "delta_g_a_to_b_ev": -1.084}
{"tautomer_a": "CC(O)=CC1NC(O)=C1C1CO1", "tautomer_b": "CC(=O)CC1NC(=O)C1C1CO1", "delta_h_a_to_b_ev": -1.581, "delta_g_a_to_b_ev": -1.613}
{"tautomer_a": "CC(O)=CC1NC(=O)C1C1CO1", "tautomer_b": "CC(=O)CC1NC(=O)C1C1CO1", "delta_h_a_to_b_ev": -0.445, "delta_g_a_to_b_ev": -0.482}
{"tautomer_a": "C=Cc1cc(OC(=C)O)ccc1C(F)(F)F", "tautomer_b": "C=Cc1cc(OC(C)=O)ccc1C(F)(F)F", "delta_h_a_to_b_ev": -1.076, "delta_g_a_to_b_ev": -1.093}
{"tautomer_a": "COC(=O)CC#CC=CO", "tautomer_b": "COC(=O)CC#CCC=O", "delta_h_a_to_b_ev": 0.048, "delta_g_a_to_b_ev": -0.011}
{"tautomer_a": "COC(O)=CC#CC=CO", "tautomer_b": "COC(=O)CC#CCC=O", "delta_h_a_to_b_ev": -0.788, "delta_g_a_to_b_ev": -0.848}
{"tautomer_a": "COC(O)=CC#CCC=O", "tautomer_b": "COC(=O)CC#CCC=O", "delta_h_a_to_b_ev": -0.798, "delta_g_a_to_b_ev": -0.800}
{"tautomer_a": "COC1C(=O)NC(O)=C1c1ccc(N)cc1", "tautomer_b": "COC1C(=O)NC(=O)C1c1ccc(N)cc1", "delta_h_a_to_b_ev": -0.848, "delta_g_a_to_b_ev": -0.829}
{"tautomer_a": "COC1C(O)=NC(=O)C1c1ccc(N)cc1", "tautomer_b": "COC1C(=O)NC(=O)C1c1ccc(N)cc1", "delta_h_a_to_b_ev": -0.726, "delta_g_a_to_b_ev": -0.729}
{"tautomer_a": "COC1C(O)=NC(O)=C1c1ccc(N)cc1", "tautomer_b": "COC1C(=O)NC(=O)C1c1ccc(N)cc1", "delta_h_a_to_b_ev": -1.237, "delta_g_a_to_b_ev": -1.238}
{"tautomer_a": "COC1C(=O)N=C(O)C1c1ccc(N)cc1", "tautomer_b": "COC1C(=O)NC(=O)C1c1ccc(N)cc1", "delta_h_a_to_b_ev": -0.700, "delta_g_a_to_b_ev": -0.701}